Calculated electron affinities of radicals (gas phase, 298.15 K, ±0.02 eV)

radical: anion | electron affinity (eV)
[NH]CCNC(=O)CN: [NH-]CCNC(=O)CN | 1.474
NCC[N]C(=O)CN: NCC[N-]C(=O)CN | 2.864
N[CH]C(=O)NCCN: N[CH-]C(=O)NCCN | 0.948
[NH]CCNC(=O)CO: [NH-]CCNC(=O)CO | 1.570
NCC[N]C(=O)CO: NCC[N-]C(=O)CO | 3.191
NCCNC(=O)[CH]O: NCCNC(=O)[CH-]O | 1.091
NCCNC(=O)C[O]: NCCNC(=O)C[O-] | 2.670